# Calculated vibrations of C[P@@](CCS(C)(=O)=O)[C@H]1CCC[C@H](N)C1, C10H22NO2PS (gas phase, harmonic)

Vibrational wavenumbers, cm⁻¹: 18, 30, 47, 56, 93, 110, 152, 164, 180, 190, 203, 219, 234, 256, 275, 286, 304, 325, 355, 368, 416, 427, 446, 471, 489, 515, 640, 689, 701, 728, 738, 763, 811, 815, 841, 860, 871, 884, 899, 908, 929, 954, 967, 991, 1018, 1023, 1044, 1055, 1080, 1101, 1115, 1128, 1149, 1173, 1199, 1208, 1217, 1268, 1285, 1296, 1304, 1320, 1323, 1334, 1351, 1366, 1376, 1382, 1384, 1389, 1406, 1423, 1451, 1464, 1465, 1470, 1476, 1478, 1482, 1487, 1492, 1503, 1656, 2971, 3013, 3016, 3024, 3026, 3032, 3038, 3042, 3057, 3061, 3063, 3064, 3077, 3092, 3098, 3119, 3121, 3122, 3168, 3178, 3495, 3581
Zero-point energy: 8.754 eV
Entropy at 298.15 K (vibrations below 60 cm^-1 counted as 60): 566.5 J/(mol K)
Rotational constants (GHz): 1.068, 0.184, 0.179